# Electron affinities of radicals, computed (gas phase, 298.15 K, ±0.02 eV)

radical	anion	electron affinity (eV)
[CH2]C(=O)c1nc(Cl)c[nH]1	[CH2-]C(=O)c1nc(Cl)c[nH]1	2.447
CC(=O)C1=NC(Cl)=C[N]1	CC(=O)c1nc(Cl)c[n-]1	3.434